Bonds broken and formed, computed (gas phase, 298.15 K, bond dissociation enthalpies in kJ/mol, ±2 kJ/mol):

CCCCCC(C)(C)C + N → CC(C)(C)CN + CCCC: ΔH 35.1 kJ/mol
  broken: C-C in CCCCCC(C)(C)C 370.6, N-H in N 448.6
  formed: C-N in CC(C)(C)CN 360.2, C-H in CCCC 423.9

CCCCCC(F)(F)F + F → FCCCCCC(F)(F)F + [H][H]: ΔH 86.2 kJ/mol
  broken: C-H in CCCCCC(F)(F)F 424.7, F-H in F 570.3
  formed: C-F in FCCCCCC(F)(F)F 473.4, H-H in [H][H] 435.4

CCCCCC1CC1 + Cl → ClCC1CC1 + CCCC: ΔH 23.3 kJ/mol
  broken: C-C in CCCCCC1CC1 360.2, Cl-H in Cl 431.1
  formed: C-Cl in ClCC1CC1 344.1, C-H in CCCC 423.9